Computed reaction thermochemistry (gas phase, 298.15 K, from a machine-learned potential, ±0.5 kcal/mol):

| reaction | heat of reaction (kcal/mol) |
| --- | --- |
| COC(=O)CCOO + water, O = methanol, CO + O=C(O)CCOO | 5.3 |
| COCCCOO + methane, C = CCCOC + methyl hydroperoxide, COO | 7.8 |
| CSC(C)OO + hydrogen, [H][H] = CSC(C)O + water, O | -75.5 |
| Cc1ccc(C(C)OO)cc1 + dimethyl sulfide, CSC = Cc1ccc(C(C)O)cc1 + dimethyl sulfoxide, CS(C)=O | -44.4 |
| O=C(O)CCCOO + dimethyl sulfide, CSC = O=C(O)CCCO + dimethyl sulfoxide, CS(C)=O | -45.1 |
| O=CCCOO + hydrogen cyanide, C#N = N#CC(O)CCOO | -15.0 |